Conformers (calculated, gas phase, atoms numbered as in the SMILES, hydrogens last, from a machine-learned potential, ±0.1 kcal/mol)

OCc1ccc(C(F)F)o1

| conformer | shape | relative energy (kcal/mol) |
| --- | --- | --- |
| 1 | H11-O1-C2-C3 59°; O1-C2-C3-C4 108°; C5-C6-C7-F8 -110° | 0.00 |
| 2 | H11-O1-C2-C3 -61°; O1-C2-C3-C4 -110°; C5-C6-C7-F8 121° | 0.02 |
| 3 | H11-O1-C2-C3 -62°; O1-C2-C3-C4 -112°; C5-C6-C7-F8 -111° | 0.03 |
| 4 | H11-O1-C2-C3 -179°; O1-C2-C3-C4 1°; C5-C6-C7-F8 -122° | 1.24 |
| 5 | H11-O1-C2-C3 -178°; O1-C2-C3-C4 1°; C5-C6-C7-F8 60° | 2.01 |

Oc1ccc(C(F)F)o1

| conformer | shape | relative energy (kcal/mol) |
| --- | --- | --- |
| 1 | H10-O1-C2-C3 -179°; C4-C5-C6-F7 -121° | 0.00 |
| 2 | H10-O1-C2-C3 180°; C4-C5-C6-F7 60° | 1.32 |
| 3 | H10-O1-C2-C3 -1°; C4-C5-C6-F7 58° | 1.90 |

Oc1ccc(OC(F)(F)F)o1

| conformer | shape | relative energy (kcal/mol) |
| --- | --- | --- |
| 1 | H12-O1-C2-C3 177°; C4-C5-O6-C7 -87°; C5-O6-C7-F8 65° | 0.00 |
| 2 | H12-O1-C2-C3 0°; C4-C5-O6-C7 -86°; C5-O6-C7-F8 66° | 0.79 |
| 3 | H12-O1-C2-C3 180°; C4-C5-O6-C7 -2°; C5-O6-C7-F8 61° | 1.71 |
| 4 | H12-O1-C2-C3 -4°; C4-C5-O6-C7 -2°; C5-O6-C7-F8 61° | 2.32 |